## Bond lengths and angles (computed, isolated molecules, atoms numbered as in the SMILES, hydrogens last)

### C#C[C@@H]1CC[C@@H](Cl)C1

bond: length (Å)
C1#C2: 1.206
C2-C3: 1.459
C3-C4: 1.558
C4-C5: 1.538
C5-C6: 1.520
C6-Cl7: 1.802
C6-C8: 1.517
C8-C3: 1.542

angle: value (degrees)
C1-C2-C3: 178.8
C2-C3-C4: 113.6
C2-C3-C8: 112.7
C4-C3-C8: 105.0
C3-C4-C5: 105.8
C4-C5-C6: 104.8
C5-C6-Cl7: 109.9
C5-C6-C8: 103.2
Cl7-C6-C8: 109.8
C6-C8-C3: 103.8

### C#C[C@@H]1CC[C@@H](S(C)(=O)=O)C1

bond: length (Å)
C1#C2: 1.206
C2-C3: 1.464
C3-C4: 1.535
C4-C5: 1.528
C5-C6: 1.549
C6-S7: 1.779
S7-C8: 1.767
S7=O9: 1.437
S7=O10: 1.435
C6-C11: 1.540
C11-C3: 1.538

angle: value (degrees)
C1-C2-C3: 178.2
C2-C3-C4: 111.4
C2-C3-C11: 111.1
C4-C3-C11: 101.8
C3-C4-C5: 103.6
C4-C5-C6: 104.7
C5-C6-S7: 108.9
C5-C6-C11: 106.5
S7-C6-C11: 112.3
C6-S7-C8: 103.9
C6-S7-O9: 108.3
C6-S7-O10: 108.1
C8-S7-O9: 107.9
C8-S7-O10: 107.9

### C#C[C@@H]1CC[C@@H](c2ccc(C#N)cc2)C1

bond: length (Å)
C1#C2: 1.206
C2-C3: 1.464
C3-C4: 1.537
C4-C5: 1.536
C5-C6: 1.556
C6-C7: 1.504
C7:C8: 1.398
C8:C9: 1.385
C9:C10: 1.397
C10-C11: 1.434
C11#N12: 1.158
C10:C13: 1.394
C13:C14: 1.389
C6-C15: 1.541
C15-C3: 1.534
C14:C7: 1.394

angle: value (degrees)
C1-C2-C3: 178.3
C2-C3-C4: 111.3
C2-C3-C15: 111.3
C4-C3-C15: 101.4
C3-C4-C5: 104.3
C4-C5-C6: 106.2
C5-C6-C7: 114.8
C5-C6-C15: 104.7
C7-C6-C15: 112.8
C6-C7-C8: 120.8
C6-C7-C14: 120.8
C8-C7-C14: 118.4
C7-C8-C9: 121.1
C8-C9-C10: 119.7

### C#C[C@@H]1CC[C@@H](c2ccc(C)cc2)C1

bond: length (Å)
C1#C2: 1.206
C2-C3: 1.464
C3-C4: 1.537
C4-C5: 1.537
C5-C6: 1.556
C6-C7: 1.505
C7:C8: 1.397
C8:C9: 1.388
C9:C10: 1.396
C10-C11: 1.503
C10:C12: 1.391
C12:C13: 1.393
C6-C14: 1.540
C14-C3: 1.534
C13:C7: 1.392

angle: value (degrees)
C1-C2-C3: 178.5
C2-C3-C4: 111.4
C2-C3-C14: 111.4
C4-C3-C14: 101.5
C3-C4-C5: 104.5
C4-C5-C6: 106.3
C5-C6-C7: 114.7
C5-C6-C14: 104.6
C7-C6-C14: 113.3
C6-C7-C8: 121.1
C6-C7-C13: 121.1
C8-C7-C13: 117.8
C7-C8-C9: 121.1
C8-C9-C10: 121.1

### C#C[C@@H]1CC[C@H](c2ccc(C)cc2)C1

bond: length (Å)
C1#C2: 1.207
C2-C3: 1.464
C3-C4: 1.538
C4-C5: 1.523
C5-C6: 1.541
C6-C7: 1.505
C7:C8: 1.392
C8:C9: 1.392
C9:C10: 1.392
C10-C11: 1.503
C10:C12: 1.396
C12:C13: 1.388
C6-C14: 1.555
C14-C3: 1.548
C13:C7: 1.397

angle: value (degrees)
C1-C2-C3: 178.7
C2-C3-C4: 110.8
C2-C3-C14: 111.5
C4-C3-C14: 103.3
C3-C4-C5: 102.6
C4-C5-C6: 103.9
C5-C6-C7: 113.7
C5-C6-C14: 104.8
C7-C6-C14: 114.4
C6-C7-C8: 121.1
C6-C7-C13: 120.9
C8-C7-C13: 118.0
C7-C8-C9: 121.1
C8-C9-C10: 121.0